Calculated conformers (isolated molecules, atoms numbered as in the SMILES, hydrogens last, ±0.1 kcal/mol)

C[Si](C)(C)[C@@](Br)(NC1(N[C@@H]2C[C@H]2F)COC1)c1nsc(Br)n1:

conformer: shape | relative energy (kcal/mol)
1: C1-Si2-C5-Br6 -177°; Si2-C5-N7-C8 168°; C5-N7-C8-N9 -78°; N7-C8-N9-C10 -71°; C8-N9-C10-C11 164° | 0.00
2: C1-Si2-C5-Br6 -74°; Si2-C5-N7-C8 -166°; C5-N7-C8-N9 -59°; N7-C8-N9-C10 91°; C8-N9-C10-C11 167°; hydrogen bond N9-H···N18 2.22 Å | 1.14
3: C1-Si2-C5-Br6 51°; Si2-C5-N7-C8 -179°; C5-N7-C8-N9 -155°; N7-C8-N9-C10 74°; C8-N9-C10-C11 165° | 1.74
4: C1-Si2-C5-Br6 -78°; Si2-C5-N7-C8 -172°; C5-N7-C8-N9 129°; N7-C8-N9-C10 -61°; C8-N9-C10-C11 -96° | 1.93
5: C1-Si2-C5-Br6 -70°; Si2-C5-N7-C8 172°; C5-N7-C8-N9 66°; N7-C8-N9-C10 -169°; C8-N9-C10-C11 158° | 2.50

C[Si](C)(C)[C@@](Br)(NC1(N[C@H]2C[C@@H]2F)COC1)c1nsc(Br)n1:

1: C1-Si2-C5-Br6 -71°; Si2-C5-N7-C8 171°; C5-N7-C8-N9 60°; N7-C8-N9-C10 62°; C8-N9-C10-C11 95° | 0.00
2: C1-Si2-C5-Br6 168°; Si2-C5-N7-C8 172°; C5-N7-C8-N9 56°; N7-C8-N9-C10 64°; C8-N9-C10-C11 96° | 1.34
3: C1-Si2-C5-Br6 42°; Si2-C5-N7-C8 -178°; C5-N7-C8-N9 -152°; N7-C8-N9-C10 69°; C8-N9-C10-C11 -166° | 1.78
4: C1-Si2-C5-Br6 -72°; Si2-C5-N7-C8 168°; C5-N7-C8-N9 65°; N7-C8-N9-C10 -155°; C8-N9-C10-C11 -160° | 2.08
5: C1-Si2-C5-Br6 -169°; Si2-C5-N7-C8 -173°; C5-N7-C8-N9 -43°; N7-C8-N9-C10 162°; C8-N9-C10-C11 -167° | 4.64

C[Si](C)(C)[C@@](Br)(NC1(N[C@H]2C[C@H]2F)COC1)c1nsc(Br)n1:

1: C1-Si2-C5-Br6 162°; Si2-C5-N7-C8 -174°; C5-N7-C8-N9 -153°; N7-C8-N9-C10 65°; C8-N9-C10-C11 -164° | 0.00
2: C1-Si2-C5-Br6 49°; Si2-C5-N7-C8 174°; C5-N7-C8-N9 63°; N7-C8-N9-C10 94°; C8-N9-C10-C11 -117° | 1.25
3: C1-Si2-C5-Br6 55°; Si2-C5-N7-C8 168°; C5-N7-C8-N9 -74°; N7-C8-N9-C10 -71°; C8-N9-C10-C11 100° | 1.44
4: C1-Si2-C5-Br6 167°; Si2-C5-N7-C8 -177°; C5-N7-C8-N9 -150°; N7-C8-N9-C10 51°; C8-N9-C10-C11 -159° | 2.48
5: C1-Si2-C5-Br6 -172°; Si2-C5-N7-C8 -166°; C5-N7-C8-N9 -43°; N7-C8-N9-C10 178°; C8-N9-C10-C11 -167° | 6.16

C[Si](C)(C)[C@@H](Br)S(=O)(=O)c1cnon1:

1: C1-Si2-C5-Br6 -57°; Si2-C5-S7-O8 -65°; C5-S7-C10-C11 117° | 0.00
2: C1-Si2-C5-Br6 -46°; Si2-C5-S7-O8 54°; C5-S7-C10-C11 -91° | 1.77
3: C1-Si2-C5-Br6 -179°; Si2-C5-S7-O8 -63°; C5-S7-C10-C11 -90° | 1.80
4: C1-Si2-C5-Br6 -50°; Si2-C5-S7-O8 -34°; C5-S7-C10-C11 -144° | 2.49

C[Si](C)(C)[C@@H](Br)c1cccc([C@@H](N)O[C@]23CCC[C@@H]2CC3)c1S:

1: C1-Si2-C5-Br6 180°; Si2-C5-C7-C8 -78°; C10-C11-C12-N13 -108°; C11-C12-N13-H38 179°; C11-C12-O14-C15 -179° | 0.00
2: C1-Si2-C5-Br6 -144°; Si2-C5-C7-C8 112°; C10-C11-C12-N13 -104°; C11-C12-N13-H38 57°; C11-C12-O14-C15 111° | 0.53
3: C1-Si2-C5-Br6 65°; Si2-C5-C7-C8 -75°; C10-C11-C12-N13 116°; C11-C12-N13-H38 -171°; C11-C12-O14-C15 95° | 1.22
4: C1-Si2-C5-Br6 97°; Si2-C5-C7-C8 115°; C10-C11-C12-N13 110°; C11-C12-N13-H38 57°; C11-C12-O14-C15 111° | 2.36
5: C1-Si2-C5-Br6 -24°; Si2-C5-C7-C8 114°; C10-C11-C12-N13 113°; C11-C12-N13-H38 -67°; C11-C12-O14-C15 123° | 3.34

C[Si](C)(C)[C@@H](Br)c1cccc([C@@H](N)O[C@]23CCC[C@H]2CC3)c1S:

1: C1-Si2-C5-Br6 -179°; Si2-C5-C7-C8 -78°; C10-C11-C12-N13 -106°; C11-C12-N13-H38 175°; C11-C12-O14-C15 106° | 0.00
2: C1-Si2-C5-Br6 -59°; Si2-C5-C7-C8 -76°; C10-C11-C12-N13 -12°; C11-C12-N13-H38 55°; C11-C12-O14-C15 176° | 1.26
3: C1-Si2-C5-Br6 85°; Si2-C5-C7-C8 118°; C10-C11-C12-N13 -104°; C11-C12-N13-H38 61°; C11-C12-O14-C15 91° | 1.81
4: C1-Si2-C5-Br6 61°; Si2-C5-C7-C8 -78°; C10-C11-C12-N13 108°; C11-C12-N13-H38 57°; C11-C12-O14-C15 83° | 1.88
5: C1-Si2-C5-Br6 -34°; Si2-C5-C7-C8 117°; C10-C11-C12-N13 -64°; C11-C12-N13-H38 -172°; C11-C12-O14-C15 88° | 3.69